**Acidities of NCOC(=O)CN[N+](=O)[O-] (computed, gas phase, 298.15 K, ±0.02 eV)**

ion formed	atom	deprotonation enthalpy (eV)
NCOC(=O)C[N-][N+](=O)[O-]	N	14.391
NCOC(=O)[CH-]N[N+](=O)[O-]	C	15.122